**Bond lengths and angles (calculated, isolated molecules, atoms numbered as in the SMILES, hydrogens last)**

CP(C)/C(=C\c1ccc(C#N)cc1)C1CC1

| bond | length (Å) |
| --- | --- |
| C1-P2 | 1.840 |
| P2-C3 | 1.837 |
| P2-C4 | 1.837 |
| C4=C5 | 1.348 |
| C5-C6 | 1.469 |
| C6:C7 | 1.400 |
| C7:C8 | 1.385 |
| C8:C9 | 1.396 |
| C9-C10 | 1.433 |
| C10#N11 | 1.158 |
| C9:C12 | 1.397 |
| C12:C13 | 1.386 |
| C4-C14 | 1.492 |
| C14-C15 | 1.500 |
| C15-C16 | 1.504 |
| C13:C6 | 1.399 |
| C16-C14 | 1.509 |

| angle | value (degrees) |
| --- | --- |
| C1-P2-C3 | 97.8 |
| C1-P2-C4 | 101.9 |
| C3-P2-C4 | 101.0 |
| P2-C4-C5 | 125.0 |
| P2-C4-C14 | 115.6 |
| C5-C4-C14 | 119.3 |
| C4-C5-C6 | 129.0 |
| C5-C6-C7 | 118.9 |
| C5-C6-C13 | 122.6 |
| C7-C6-C13 | 118.4 |
| C6-C7-C8 | 121.2 |
| C7-C8-C9 | 119.6 |
| C8-C9-C10 | 120.0 |
| C8-C9-C12 | 119.9 |

CP(C)/C=C(/C(N)=O)C1CC1

| bond | length (Å) |
| --- | --- |
| C1-P2 | 1.840 |
| P2-C3 | 1.836 |
| P2-C4 | 1.810 |
| C4=C5 | 1.343 |
| C5-C6 | 1.507 |
| C6-N7 | 1.362 |
| C6=O8 | 1.218 |
| C5-C9 | 1.489 |
| C9-C10 | 1.515 |
| C10-C11 | 1.500 |
| C11-C9 | 1.502 |

| angle | value (degrees) |
| --- | --- |
| C1-P2-C3 | 99.2 |
| C1-P2-C4 | 101.3 |
| C3-P2-C4 | 98.1 |
| P2-C4-C5 | 128.9 |
| C4-C5-C6 | 116.0 |
| C4-C5-C9 | 125.3 |
| C6-C5-C9 | 118.7 |
| C5-C6-N7 | 115.3 |
| C5-C6-O8 | 122.9 |
| N7-C6-O8 | 121.7 |
| C5-C9-C10 | 119.4 |
| C5-C9-C11 | 121.0 |
| C10-C9-C11 | 59.6 |
| C9-C10-C11 | 59.8 |

CP(C)/C=C(\C(N)=O)C1CC1

| bond | length (Å) |
| --- | --- |
| C1-P2 | 1.845 |
| P2-C3 | 1.839 |
| P2-C4 | 1.821 |
| C4=C5 | 1.345 |
| C5-C6 | 1.492 |
| C6-N7 | 1.362 |
| C6=O8 | 1.221 |
| C5-C9 | 1.489 |
| C9-C10 | 1.496 |
| C10-C11 | 1.503 |
| C11-C9 | 1.516 |

| angle | value (degrees) |
| --- | --- |
| C1-P2-C3 | 97.9 |
| C1-P2-C4 | 96.7 |
| C3-P2-C4 | 102.0 |
| P2-C4-C5 | 128.3 |
| C4-C5-C6 | 119.1 |
| C4-C5-C9 | 123.1 |
| C6-C5-C9 | 117.7 |
| C5-C6-N7 | 115.7 |
| C5-C6-O8 | 122.4 |
| N7-C6-O8 | 122.0 |
| C5-C9-C10 | 121.8 |
| C5-C9-C11 | 119.8 |
| C10-C9-C11 | 59.9 |
| C9-C10-C11 | 60.7 |

CP(C)/C=C(/CC(=O)O)C1CC1

| bond | length (Å) |
| --- | --- |
| C1-P2 | 1.838 |
| P2-C3 | 1.839 |
| P2-C4 | 1.818 |
| C4=C5 | 1.342 |
| C5-C6 | 1.503 |
| C6-C7 | 1.508 |
| C7=O8 | 1.202 |
| C7-O9 | 1.351 |
| C5-C10 | 1.489 |
| C10-C11 | 1.508 |
| C11-C12 | 1.503 |
| C12-C10 | 1.502 |

| angle | value (degrees) |
| --- | --- |
| C1-P2-C3 | 98.9 |
| C1-P2-C4 | 97.7 |
| C3-P2-C4 | 101.0 |
| P2-C4-C5 | 127.6 |
| C4-C5-C6 | 120.3 |
| C4-C5-C10 | 124.4 |
| C6-C5-C10 | 115.3 |
| C5-C6-C7 | 113.0 |
| C6-C7-O8 | 126.5 |
| C6-C7-O9 | 111.0 |
| O8-C7-O9 | 122.5 |
| C5-C10-C11 | 118.8 |
| C5-C10-C12 | 121.4 |
| C11-C10-C12 | 59.9 |

CP(C)/C=C(\CC(=O)O)C1CC1

| bond | length (Å) |
| --- | --- |
| C1-P2 | 1.839 |
| P2-C3 | 1.838 |
| P2-C4 | 1.815 |
| C4=C5 | 1.340 |
| C5-C6 | 1.503 |
| C6-C7 | 1.506 |
| C7=O8 | 1.203 |
| C7-O9 | 1.350 |
| C5-C10 | 1.487 |
| C10-C11 | 1.496 |
| C11-C12 | 1.505 |
| C12-C10 | 1.510 |

| angle | value (degrees) |
| --- | --- |
| C1-P2-C3 | 98.8 |
| C1-P2-C4 | 98.3 |
| C3-P2-C4 | 98.8 |
| P2-C4-C5 | 125.3 |
| C4-C5-C6 | 122.8 |
| C4-C5-C10 | 122.9 |
| C6-C5-C10 | 114.2 |
| C5-C6-C7 | 112.7 |
| C6-C7-O8 | 126.4 |
| C6-C7-O9 | 111.1 |
| O8-C7-O9 | 122.5 |
| C5-C10-C11 | 122.4 |
| C5-C10-C12 | 119.0 |
| C11-C10-C12 | 60.1 |

CP(C)/C=C(/CO)C1CC1

| bond | length (Å) |
| --- | --- |
| C1-P2 | 1.836 |
| P2-C3 | 1.841 |
| P2-C4 | 1.816 |
| C4=C5 | 1.346 |
| C5-C6 | 1.503 |
| C6-O7 | 1.426 |
| C5-C8 | 1.484 |
| C8-C9 | 1.516 |
| C9-C10 | 1.497 |
| C10-C8 | 1.506 |

| angle | value (degrees) |
| --- | --- |
| C1-P2-C3 | 99.6 |
| C1-P2-C4 | 98.7 |
| C3-P2-C4 | 99.8 |
| P2-C4-C5 | 124.5 |
| C4-C5-C6 | 119.5 |
| C4-C5-C8 | 121.2 |
| C6-C5-C8 | 119.2 |
| C5-C6-O7 | 112.9 |
| C5-C8-C9 | 122.1 |
| C5-C8-C10 | 122.5 |
| C9-C8-C10 | 59.4 |
| C8-C9-C10 | 60.0 |
| C9-C10-C8 | 60.6 |